# Computed effects of one substituent (isolated molecules, 298.15 K, machine-learned potential, ±0.02 eV)

## Bond dissociation enthalpy

substituent,molecule,product,bond dissociation enthalpy (eV)
chloro,O=C(CCl)OC(=O)CCCl,O=[C]CCl + [O]C(=O)CCCl,3.884
H,CC(=O)OC(=O)CCCl,C[C]=O + [O]C(=O)CCCl,3.940
cyclopropyl,O=C(CCCl)OC(=O)CC1CC1,[O]C(=O)CCCl + O=[C]CC1CC1,3.947
fluoromethyl,O=C(CCF)OC(=O)CCCl,O=[C]CCF + [O]C(=O)CCCl,3.950
methylsulfonyl,CS(=O)(=O)CC(=O)OC(=O)CCCl,CS(=O)(=O)C[C]=O + [O]C(=O)CCCl,4.021

substituent,molecule,product,bond dissociation enthalpy (eV)
dihydroxyboryl,N#CCC(=O)OC(=O)CB(O)O,N#CC[C]=O + [O]C(=O)CB(O)O,3.889
hydroxy,N#CCC(=O)OC(=O)CO,N#CC[C]=O + [O]C(=O)CO,3.963
cyano,N#CCC(=O)OC(=O)CC#N,N#CC[C]=O + N#CCC([O])=O,3.967
4-chlorophenyl,N#CCC(=O)OC(=O)Cc1ccc(Cl)cc1,N#CC[C]=O + [O]C(=O)Cc1ccc(Cl)cc1,3.975
2-thienyl,N#CCC(=O)OC(=O)Cc1cccs1,N#CC[C]=O + [O]C(=O)Cc1cccs1,3.984

## Proton affinity

substituent,molecule,product,proton affinity (eV)
formyl,CC(C)N1CCN(C=O)CC1,CC(C)[NH+]1CCN(C=O)CC1,9.842
bromo,CC(C)N1CCN(Br)CC1,CC(C)[NH+]1CCN(Br)CC1,9.918
acetyl,CC(=O)N1CCN(C(C)C)CC1,CC(=O)N1CC[NH+](C(C)C)CC1,9.936
cyclopropyl,CC(C)N1CCN(C2CC2)CC1,CC(C)[NH+]1CCN(C2CC2)CC1,10.224
benzyl,CC(C)N1CCN(Cc2ccccc2)CC1,CC(C)[NH+]1CCN(Cc2ccccc2)CC1,10.301